Computed bond lengths and angles (gas phase, atoms numbered as in the SMILES, hydrogens last):

**O=C(O[C@@H]1CCCNCO1)[C@H]1CN[C@@H]2SCOCC[C@@H]21**

bond: length (Å)
- O1=C2: 1.203
- C2-O3: 1.356
- O3-C4: 1.421
- C4-C5: 1.513
- C5-C6: 1.534
- C6-C7: 1.536
- C7-N8: 1.460
- N8-C9: 1.427
- C9-O10: 1.434
- C2-C11: 1.500
- C11-C12: 1.522
- C12-N13: 1.461
- N13-C14: 1.453
- C14-S15: 1.823
- S15-C16: 1.809
- C16-O17: 1.399
- O17-C18: 1.418
- C18-C19: 1.528
- C19-C20: 1.521
- O10-C4: 1.398
- C20-C11: 1.537
- C20-C14: 1.541
- C4-H21: 1.092
- C5-H22: 1.090
- C5-H23: 1.091
- C6-H24: 1.091
- C6-H25: 1.091
- C7-H26: 1.090
- C7-H27: 1.093
- N8-H28: 1.011
- C9-H29: 1.092
- C9-H30: 1.086
- C11-H31: 1.090
- C12-H32: 1.089
- C12-H33: 1.094
- N13-H34: 1.007
- C14-H35: 1.094
- C16-H36: 1.087
- C16-H37: 1.097
- C18-H38: 1.088
- C18-H39: 1.098
- C19-H40: 1.093
- C19-H41: 1.090
- C20-H42: 1.095

angle: value (degrees)
- O1-C2-O3: 123.5
- O1-C2-C11: 124.9
- O3-C2-C11: 111.6
- C2-O3-C4: 114.9
- O3-C4-C5: 107.4
- O3-C4-O10: 107.3
- C5-C4-O10: 112.9
- C4-C5-C6: 112.9
- C5-C6-C7: 116.3
- C6-C7-N8: 115.2
- C7-N8-C9: 115.7
- N8-C9-O10: 115.2
- C9-O10-C4: 112.2
- C2-C11-C12: 116.5

**O=C(O[C@@H]1CCCNCO1)[C@H]1CN[C@@H]2SCOCC[C@H]21**

bond: length (Å)
- O1=C2: 1.206
- C2-O3: 1.338
- O3-C4: 1.450
- C4-C5: 1.522
- C5-C6: 1.522
- C6-C7: 1.524
- C7-N8: 1.451
- N8-C9: 1.410
- C9-O10: 1.464
- C2-C11: 1.511
- C11-C12: 1.533
- C12-N13: 1.474
- N13-C14: 1.466
- C14-S15: 1.811
- S15-C16: 1.810
- C16-O17: 1.402
- O17-C18: 1.422
- C18-C19: 1.532
- C19-C20: 1.525
- O10-C4: 1.378
- C20-C11: 1.539
- C20-C14: 1.537
- C4-H21: 1.088
- C5-H22: 1.092
- C5-H23: 1.091
- C6-H24: 1.093
- C6-H25: 1.092
- C7-H26: 1.091
- C7-H27: 1.093
- N8-H28: 1.014
- C9-H29: 1.089
- C9-H30: 1.089
- C11-H31: 1.087
- C12-H32: 1.093
- C12-H33: 1.090
- N13-H34: 1.010
- C14-H35: 1.092
- C16-H36: 1.088
- C16-H37: 1.093
- C18-H38: 1.088
- C18-H39: 1.094
- C19-H40: 1.092
- C19-H41: 1.093
- C20-H42: 1.093

angle: value (degrees)
- O1-C2-O3: 124.4
- O1-C2-C11: 125.0
- O3-C2-C11: 110.6
- C2-O3-C4: 118.4
- O3-C4-C5: 110.4
- O3-C4-O10: 107.7
- C5-C4-O10: 115.6
- C4-C5-C6: 116.5
- C5-C6-C7: 114.2
- C6-C7-N8: 113.4
- C7-N8-C9: 117.1
- N8-C9-O10: 119.4
- C9-O10-C4: 119.8
- C2-C11-C12: 112.5